Calculated isomers (isolated molecules, 298.15 K, machine-learned potential, ±1.7 kJ/mol)

**C15H12F2O**

isomer,enthalpy above the lowest of these (kJ/mol)
Fc1ccc(/C=C\OCc2ccc(F)cc2)cc1,0.0
Fc1ccc(/C=C/OCc2ccc(F)cc2)cc1,1.5

**C8H13NO2S**

isomer,enthalpy above the lowest of these (kJ/mol)
CC(=O)N[C@@]12OCC[C@@H]1CCS2,0.0
CC(=O)N[C@@H]1C[C@@H](C=O)CCS1,2.2
CC(=O)[C@@]12CCN[C@@H]1COCS2,93.3
O=C[C@@H]1CC[C@H](/C=N/O)CSC1,227.3
C=CC[C@@H]1CCS[C@@H]1O/C=N/O,268.4